A relaxed molecule, calculated positions (Å). Atoms in the order of the SMILES, hydrogens last

COC(=O)C[C@H](O)[C@@H](N)O

{"atoms": ["C", "O", "C", "O", "C", "C", "O", "C", "N", "O", "H", "H", "H", "H", "H", "H", "H", "H", "H", "H", "H"],
 "positions": [[-1.897, 2.891, 1.675], [-1.514, 2.108, 0.537], [-0.709, 1.08, 0.811], [-0.346, 0.807, 1.934], [-0.298, 0.337, -0.43], [0.23, -1.047, -0.103], [1.388, -0.986, 0.719], [0.655, -1.819, -1.343], [1.658, -1.071, -2.056], [1.051, -3.126, -0.963], [-2.529, 3.68, 1.285], [-2.442, 2.277, 2.387], [-1.017, 3.305, 2.161], [-1.147, 0.283, -1.11], [0.477, 0.914, -0.935], [-0.548, -1.63, 0.4], [1.125, -0.51, 1.516], [-0.203, -1.958, -2.0], [2.447, -0.903, -1.444], [1.99, -1.612, -2.842], [1.63, -3.022, -0.201]]}